Effects of one substituent, computed (isolated molecules, 298.15 K, ±0.5 kcal/mol)

**Bond dissociation enthalpy**

{"substituent": "4-methoxyphenyl", "molecule": "COc1ccc(CC=C=CC2CCC2)cc1", "product": "COc1ccc([CH]C=C=CC2CCC2)cc1 + [H]", "bond_dissociation_enthalpy_kcal_per_mol": 81.3}
{"substituent": "methoxy", "molecule": "COCC=C=CC1CCC1", "product": "CO[CH]C=C=CC1CCC1 + [H]", "bond_dissociation_enthalpy_kcal_per_mol": 84.5}
{"substituent": "2-hydroxyethyl", "molecule": "OCCCC=C=CC1CCC1", "product": "OCC[CH]C=C=CC1CCC1 + [H]", "bond_dissociation_enthalpy_kcal_per_mol": 86.0}
{"substituent": "dimethylphosphino", "molecule": "CP(C)CC=C=CC1CCC1", "product": "CP(C)[CH]C=C=CC1CCC1 + [H]", "bond_dissociation_enthalpy_kcal_per_mol": 86.1}
{"substituent": "tert-butyl", "molecule": "CC(C)(C)CC=C=CC1CCC1", "product": "CC(C)(C)[CH]C=C=CC1CCC1 + [H]", "bond_dissociation_enthalpy_kcal_per_mol": 87.9}
{"substituent": "hydroxymethyl", "molecule": "OCCC=C=CC1CCC1", "product": "OC[CH]C=C=CC1CCC1 + [H]", "bond_dissociation_enthalpy_kcal_per_mol": 88.5}
{"substituent": "H", "molecule": "CC=C=CC1CCC1", "product": "[CH2]C=C=CC1CCC1 + [H]", "bond_dissociation_enthalpy_kcal_per_mol": 88.9}

{"substituent": "ethyl", "molecule": "CCNC(=O)NCC", "product": "CC[NH] + CCN[C]=O", "bond_dissociation_enthalpy_kcal_per_mol": 93.1}
{"substituent": "methyl", "molecule": "CCNC(=O)NC", "product": "CC[NH] + CN[C]=O", "bond_dissociation_enthalpy_kcal_per_mol": 93.5}
{"substituent": "H", "molecule": "CCNC(N)=O", "product": "CC[NH] + N[C]=O", "bond_dissociation_enthalpy_kcal_per_mol": 94.2}
{"substituent": "methoxymethyl", "molecule": "CCNC(=O)NCOC", "product": "CC[NH] + COCN[C]=O", "bond_dissociation_enthalpy_kcal_per_mol": 95.0}
{"substituent": "cyanomethyl", "molecule": "CCNC(=O)NCC#N", "product": "CC[NH] + N#CCN[C]=O", "bond_dissociation_enthalpy_kcal_per_mol": 95.8}
{"substituent": "chloromethyl", "molecule": "CCNC(=O)NCCl", "product": "CC[NH] + O=[C]NCCl", "bond_dissociation_enthalpy_kcal_per_mol": 96.1}
{"substituent": "hydroxymethyl", "molecule": "CCNC(=O)NCO", "product": "CC[NH] + O=[C]NCO", "bond_dissociation_enthalpy_kcal_per_mol": 96.6}
{"substituent": "formyl", "molecule": "CCNC(=O)NC=O", "product": "CC[NH] + O=[C]NC=O", "bond_dissociation_enthalpy_kcal_per_mol": 100.8}
{"substituent": "nitro", "molecule": "CCNC(=O)N[N+](=O)[O-]", "product": "CC[NH] + O=[C]N[N+](=O)[O-]", "bond_dissociation_enthalpy_kcal_per_mol": 101.3}

**Proton affinity**

{"substituent": "cyano", "molecule": "N#CCC(=O)CC#N", "product": "N#CCC(=[OH+])CC#N", "proton_affinity_kcal_per_mol": 172.0}
{"substituent": "trifluoromethyl", "molecule": "N#CCC(=O)CC(F)(F)F", "product": "N#CCC(=[OH+])CC(F)(F)F", "proton_affinity_kcal_per_mol": 175.7}
{"substituent": "nitrooxy", "molecule": "N#CCC(=O)CO[N+](=O)[O-]", "product": "N#CCC(=[OH+])CO[N+](=O)[O-]", "proton_affinity_kcal_per_mol": 176.3}
{"substituent": "trifluoromethoxy", "molecule": "N#CCC(=O)COC(F)(F)F", "product": "N#CCC(=[OH+])COC(F)(F)F", "proton_affinity_kcal_per_mol": 176.5}
{"substituent": "fluoro", "molecule": "N#CCC(=O)CF", "product": "N#CCC(=[OH+])CF", "proton_affinity_kcal_per_mol": 177.3}
{"substituent": "bromo", "molecule": "N#CCC(=O)CBr", "product": "N#CCC(=[OH+])CBr", "proton_affinity_kcal_per_mol": 179.7}
{"substituent": "chloro", "molecule": "N#CCC(=O)CCl", "product": "N#CCC(=[OH+])CCl", "proton_affinity_kcal_per_mol": 180.0}
{"substituent": "H", "molecule": "CC(=O)CC#N", "product": "CC(=[OH+])CC#N", "proton_affinity_kcal_per_mol": 183.8}
{"substituent": "mercapto", "molecule": "N#CCC(=O)CS", "product": "N#CCC(=[OH+])CS", "proton_affinity_kcal_per_mol": 184.9}
{"substituent": "ethynyl", "molecule": "C#CCC(=O)CC#N", "product": "C#CCC(=[OH+])CC#N", "proton_affinity_kcal_per_mol": 185.2}
{"substituent": "hydroxy", "molecule": "N#CCC(=O)CO", "product": "N#CCC(=[OH+])CO", "proton_affinity_kcal_per_mol": 185.4}
{"substituent": "ethyl", "molecule": "CCCC(=O)CC#N", "product": "CCCC(=[OH+])CC#N", "proton_affinity_kcal_per_mol": 187.2}
{"substituent": "vinyl", "molecule": "C=CCC(=O)CC#N", "product": "C=CCC(=[OH+])CC#N", "proton_affinity_kcal_per_mol": 187.8}
{"substituent": "methylthio", "molecule": "CSCC(=O)CC#N", "product": "CSCC(=[OH+])CC#N", "proton_affinity_kcal_per_mol": 188.8}
{"substituent": "isopropyl", "molecule": "CC(C)CC(=O)CC#N", "product": "CC(C)CC(=[OH+])CC#N", "proton_affinity_kcal_per_mol": 188.9}
{"substituent": "formyl", "molecule": "N#CCC(=O)CC=O", "product": "N#CCC(=[OH+])CC=O", "proton_affinity_kcal_per_mol": 189.1}
{"substituent": "methoxy", "molecule": "COCC(=O)CC#N", "product": "COCC(=[OH+])CC#N", "proton_affinity_kcal_per_mol": 190.1}
{"substituent": "phenyl", "molecule": "N#CCC(=O)Cc1ccccc1", "product": "N#CCC(=[OH+])Cc1ccccc1", "proton_affinity_kcal_per_mol": 191.1}
{"substituent": "4-methylphenyl", "molecule": "Cc1ccc(CC(=O)CC#N)cc1", "product": "Cc1ccc(CC(=[OH+])CC#N)cc1", "proton_affinity_kcal_per_mol": 193.0}
{"substituent": "hydroxymethyl", "molecule": "N#CCC(=O)CCO", "product": "N#CCC(=[OH+])CCO", "proton_affinity_kcal_per_mol": 194.6}